Computed conformers (gas phase, atoms numbered as in the SMILES, hydrogens last, machine-learned potential, ±0.4 kJ/mol)

CC(=O)OCSCCN:

| conformer | shape | ΔE (kJ/mol) |
| --- | --- | --- |
| 1 | C1-C2-O4-C5 179°; C2-O4-C5-S6 -94°; O4-C5-S6-C7 86°; C5-S6-C7-C8 77°; S6-C7-C8-N9 -67° | 0.00 |
| 2 | C1-C2-O4-C5 178°; C2-O4-C5-S6 -173°; O4-C5-S6-C7 83°; C5-S6-C7-C8 -56°; S6-C7-C8-N9 -53° | 3.60 |
| 3 | C1-C2-O4-C5 -177°; C2-O4-C5-S6 83°; O4-C5-S6-C7 -95°; C5-S6-C7-C8 -150°; S6-C7-C8-N9 69° | 5.64 |
| 4 | C1-C2-O4-C5 177°; C2-O4-C5-S6 171°; O4-C5-S6-C7 72°; C5-S6-C7-C8 97°; S6-C7-C8-N9 -59° | 7.60 |
| 5 | C1-C2-O4-C5 180°; C2-O4-C5-S6 -177°; O4-C5-S6-C7 -79°; C5-S6-C7-C8 75°; S6-C7-C8-N9 177° | 9.06 |

CC(=O)O/C=C/[C@H](Cl)C=O:

| conformer | shape | ΔE (kJ/mol) |
| --- | --- | --- |
| 1 | C1-C2-O4-C5 -178°; C2-O4-C5-C6 -179°; C5-C6-C7-Cl8 -120°; C6-C7-C9-O10 -114° | 0.00 |
| 2 | C1-C2-O4-C5 180°; C2-O4-C5-C6 176°; C5-C6-C7-Cl8 -112°; C6-C7-C9-O10 -6° | 0.19 |
| 3 | C1-C2-O4-C5 -177°; C2-O4-C5-C6 -176°; C5-C6-C7-Cl8 12°; C6-C7-C9-O10 -102° | 2.34 |
| 4 | C1-C2-O4-C5 -179°; C2-O4-C5-C6 -176°; C5-C6-C7-Cl8 -7°; C6-C7-C9-O10 -18° | 5.86 |
| 5 | C1-C2-O4-C5 178°; C2-O4-C5-C6 -6°; C5-C6-C7-Cl8 -114°; C6-C7-C9-O10 -12° | 14.56 |

COC(=O)NC(=O)c1cccc(/C=N\O)n1:

| conformer | shape | ΔE (kJ/mol) |
| --- | --- | --- |
| 1 | C1-O2-C3-O4 0°; O2-C3-N5-C6 1°; C3-N5-C6-O7 -1°; N5-C6-C8-C9 -179°; C11-C12-C13-N14 -2° | 0.00 |
| 2 | C1-O2-C3-O4 1°; O2-C3-N5-C6 -180°; C3-N5-C6-O7 2°; N5-C6-C8-C9 180°; C11-C12-C13-N14 0° | 0.68 |
| 3 | C1-O2-C3-O4 0°; O2-C3-N5-C6 -178°; C3-N5-C6-O7 0°; N5-C6-C8-C9 -172°; C11-C12-C13-N14 -174°; hydrogen bond O15-H···N16 1.78 Å | 9.86 |
| 4 | C1-O2-C3-O4 0°; O2-C3-N5-C6 0°; C3-N5-C6-O7 0°; N5-C6-C8-C9 180°; C11-C12-C13-N14 179°; hydrogen bond N5-H···N16 2.08 Å | 11.98 |

COC(=O)N(N)c1nnc(Cl)o1:

| conformer | shape | ΔE (kJ/mol) |
| --- | --- | --- |
| 1 | C1-O2-C3-O4 -3°; O2-C3-N5-N6 -180°; C3-N5-N6-H16 49°; C3-N5-C7-N8 -54° | 0.00 |
| 2 | C1-O2-C3-O4 2°; O2-C3-N5-N6 -174°; C3-N5-N6-H16 48°; C3-N5-C7-N8 80° | 0.05 |
| 3 | C1-O2-C3-O4 1°; O2-C3-N5-N6 9°; C3-N5-N6-H16 -126°; C3-N5-C7-N8 -166° | 5.16 |
| 4 | C1-O2-C3-O4 0°; O2-C3-N5-N6 2°; C3-N5-N6-H16 61°; C3-N5-C7-N8 -99° | 7.51 |

C=C[C@H](C)O/C=C/C:

| conformer | shape | ΔE (kJ/mol) |
| --- | --- | --- |
| 1 | C1-C2-C3-C4 -107°; C2-C3-O5-C6 -75°; C3-O5-C6-C7 0° | 0.00 |
| 2 | C1-C2-C3-C4 -119°; C2-C3-O5-C6 -69°; C3-O5-C6-C7 -170° | 2.40 |
| 3 | C1-C2-C3-C4 122°; C2-C3-O5-C6 -158°; C3-O5-C6-C7 0° | 2.92 |
| 4 | C1-C2-C3-C4 -14°; C2-C3-O5-C6 -78°; C3-O5-C6-C7 0° | 4.63 |
| 5 | C1-C2-C3-C4 -10°; C2-C3-O5-C6 -156°; C3-O5-C6-C7 1° | 4.93 |

CSC1=C[C@H]1CN:

| conformer | shape | ΔE (kJ/mol) |
| --- | --- | --- |
| 1 | C1-S2-C3-C4 1°; C4-C5-C6-N7 32°; C5-C6-N7-H15 -57° | 0.00 |
| 2 | C1-S2-C3-C4 -1°; C4-C5-C6-N7 146°; C5-C6-N7-H15 -56° | 1.49 |
| 3 | C1-S2-C3-C4 -2°; C4-C5-C6-N7 149°; C5-C6-N7-H15 -66° | 1.90 |
| 4 | C1-S2-C3-C4 -1°; C4-C5-C6-N7 -85°; C5-C6-N7-H15 -60° | 2.76 |
| 5 | C1-S2-C3-C4 -1°; C4-C5-C6-N7 -88°; C5-C6-N7-H15 64° | 2.90 |